Geometry (calculated, gas phase, Å, at the energy minimum):

CC(=O)C/C(C)=C/S(C)(=O)=O, C7H12O3S

Rotational constants (GHz): 2.150, 0.462, 0.455

23
C7H12O3S
S 0.501 -2.623 -0.894
C 0.141 2.150 0.460
H 1.616 -3.838 0.733
H -1.275 -0.075 1.592
O -0.768 -3.252 -0.663
H 2.389 -2.247 0.465
H 0.252 3.996 -0.634
O 0.740 1.599 1.355
H -2.527 -0.259 0.369
C -0.553 -0.113 -0.398
H -1.520 -1.643 0.784
C -1.518 -0.568 0.650
C 1.447 -2.773 0.590
H 0.688 4.113 1.094
C 0.300 -0.887 -1.078
C 0.023 3.648 0.373
H -1.006 3.938 0.590
H -0.015 1.604 -1.583
H 0.876 -2.359 1.418
C -0.539 1.366 -0.655
H -1.558 1.748 -0.767
O 1.323 -3.048 -1.988
H 0.982 -0.477 -1.811

CC(=O)C/C(C)=C\S(C)(=O)=O, C7H12O3S

Rotational constants (GHz): 1.278, 0.832, 0.636

23
C7H12O3S
H 1.564 -2.616 -1.584
H 2.590 -1.250 -1.173
S -1.085 -0.408 1.700
C 0.024 1.156 -1.122
H 0.431 -0.525 -2.331
C -0.327 0.902 2.605
H -1.951 1.784 -1.499
H -0.719 3.032 -1.815
O -1.680 -1.312 2.639
H 0.340 0.471 3.347
H -1.088 -0.628 -1.459
C 0.649 -1.168 -0.310
H 0.205 1.544 1.910
H 2.296 -2.520 0.028
C 1.845 -1.941 -0.774
O -1.899 0.184 0.672
H -0.963 1.677 -2.953
H -1.141 1.434 3.093
O 0.827 1.648 -0.360
C 0.274 -1.238 0.972
H 0.809 -1.857 1.681
C -0.042 -0.345 -1.362
C -0.958 1.977 -1.905

CC(=O)C/C(C)=C\[S@](C)=O, C7H12O2S

Rotational constants (GHz): 1.319, 1.057, 0.763

22
C7H12O2S
C -0.453 -0.606 -1.080
H 1.422 -1.506 1.729
H 0.501 1.621 1.752
O 1.738 1.122 -0.715
H -1.772 -2.229 0.764
H -0.229 2.019 -2.199
H 2.129 2.375 1.872
C -0.745 -2.534 0.555
H 0.337 -0.443 -1.809
C 0.052 -1.336 0.134
H -0.334 -3.006 1.445
S 2.166 0.439 0.534
H 1.752 0.920 2.834
H -1.650 1.155 -2.784
C -1.074 0.744 -0.758
H -1.231 -1.202 -1.567
H -0.781 -3.270 -0.249
H -1.848 2.522 -1.651
C 1.565 1.446 1.900
O -1.425 1.039 0.363
C 1.106 -0.945 0.856
C -1.227 1.676 -1.925